## Calculated conformers (gas phase, atoms numbered as in the SMILES, hydrogens last, ±0.1 kcal/mol)

### Brc1n[nH]c(NCCc2ccc3nccnc3c2)n1

conformer	shape	energy above the lowest (kcal/mol)
1	N4-C5-N6-C7 -167°; C5-N6-C7-C8 67°; N6-C7-C8-C9 51°; C7-C8-C9-C10 -94°	0.00
2	N4-C5-N6-C7 -31°; C5-N6-C7-C8 -73°; N6-C7-C8-C9 66°; C7-C8-C9-C10 79°	0.10
3	N4-C5-N6-C7 168°; C5-N6-C7-C8 178°; N6-C7-C8-C9 61°; C7-C8-C9-C10 73°	0.71
4	N4-C5-N6-C7 -169°; C5-N6-C7-C8 -174°; N6-C7-C8-C9 -61°; C7-C8-C9-C10 -75°	0.72
5	N4-C5-N6-C7 -38°; C5-N6-C7-C8 -64°; N6-C7-C8-C9 -61°; C7-C8-C9-C10 86°	1.00

### Brc1nccnc1OCOCc1cccc2ccccc12

conformer	shape	energy above the lowest (kcal/mol)
1	N6-C7-O8-C9 11°; C7-O8-C9-O10 68°; O8-C9-O10-C11 75°; C9-O10-C11-C12 -69°; O10-C11-C12-C13 126°	0.00
2	N6-C7-O8-C9 -14°; C7-O8-C9-O10 -72°; O8-C9-O10-C11 -75°; C9-O10-C11-C12 161°; O10-C11-C12-C13 102°	1.71
3	N6-C7-O8-C9 12°; C7-O8-C9-O10 161°; O8-C9-O10-C11 -67°; C9-O10-C11-C12 -55°; O10-C11-C12-C13 -74°	2.01
4	N6-C7-O8-C9 2°; C7-O8-C9-O10 176°; O8-C9-O10-C11 -87°; C9-O10-C11-C12 60°; O10-C11-C12-C13 -117°	2.28

### Brc1ncnc(/C=N/C2CCC2)c1COc1ccccc1

conformer	shape	energy above the lowest (kcal/mol)
1	N5-C6-C7-N8 178°; C7-N8-C9-C10 -134°; C6-C13-C14-O15 79°; C13-C14-O15-C16 -155°; C14-O15-C16-C17 -9°	0.00
2	N5-C6-C7-N8 159°; C7-N8-C9-C10 16°; C6-C13-C14-O15 -62°; C13-C14-O15-C16 154°; C14-O15-C16-C17 -164°	1.39
3	N5-C6-C7-N8 -147°; C7-N8-C9-C10 -123°; C6-C13-C14-O15 97°; C13-C14-O15-C16 -71°; C14-O15-C16-C17 -76°	2.28

### Brc1ncnc(/C=N\C2CCC2)c1COc1ccccc1

conformer	shape	energy above the lowest (kcal/mol)
1	N5-C6-C7-N8 -47°; C7-N8-C9-C10 -40°; C6-C13-C14-O15 -38°; C13-C14-O15-C16 -67°; C14-O15-C16-C17 -11°	0.00
2	N5-C6-C7-N8 -49°; C7-N8-C9-C10 -152°; C6-C13-C14-O15 -41°; C13-C14-O15-C16 -62°; C14-O15-C16-C17 162°	0.41
3	N5-C6-C7-N8 -118°; C7-N8-C9-C10 38°; C6-C13-C14-O15 -109°; C13-C14-O15-C16 180°; C14-O15-C16-C17 179°	1.37
4	N5-C6-C7-N8 45°; C7-N8-C9-C10 157°; C6-C13-C14-O15 -86°; C13-C14-O15-C16 -177°; C14-O15-C16-C17 0°	2.35

### Brc1ncsc1CCc1cnn[nH]1

conformer	shape	energy above the lowest (kcal/mol)
1	S5-C6-C7-C8 100°; C6-C7-C8-C9 -55°; C7-C8-C9-C10 -86°	0.00
2	S5-C6-C7-C8 -75°; C6-C7-C8-C9 -65°; C7-C8-C9-C10 -105°	1.04
3	S5-C6-C7-C8 -98°; C6-C7-C8-C9 59°; C7-C8-C9-C10 -101°	1.06
4	S5-C6-C7-C8 -94°; C6-C7-C8-C9 -172°; C7-C8-C9-C10 -99°	1.42
5	S5-C6-C7-C8 93°; C6-C7-C8-C9 178°; C7-C8-C9-C10 -31°	2.10

### Brc1nnc(NC[C@H]2OCS[C@H]3SCC[C@H]32)o1

conformer	shape	energy above the lowest (kcal/mol)
1	N4-C5-N6-C7 -15°; C5-N6-C7-C8 173°; N6-C7-C8-O9 59°; C7 on C8 equatorial; S13 on C12 equatorial; C15 on C16 axial	0.00
2	N4-C5-N6-C7 -149°; C5-N6-C7-C8 69°; N6-C7-C8-O9 62°; C7 on C8 equatorial; S13 on C12 equatorial; C15 on C16 axial	1.20
3	N4-C5-N6-C7 16°; C5-N6-C7-C8 -76°; N6-C7-C8-O9 -175°; C7 on C8 equatorial; S13 on C12 equatorial; C15 on C16 axial	1.62
4	N4-C5-N6-C7 139°; C5-N6-C7-C8 -70°; N6-C7-C8-O9 64°; C7 on C8 equatorial; S13 on C12 equatorial; C15 on C16 axial	2.16
5	N4-C5-N6-C7 -157°; C5-N6-C7-C8 -87°; N6-C7-C8-O9 -179°; C7 on C8 equatorial; S13 on C12 equatorial; C15 on C16 axial	3.34